Calculated conformers (gas phase, atoms numbered as in the SMILES, hydrogens last, ±0.1 kcal/mol)

C=C[C@H](S/C=C/CCl)c1ccc(C)cc1

conformer	shape	relative energy (kcal/mol)
1	C1-C2-C3-S4 -111°; C2-C3-S4-C5 -172°; C3-S4-C5-C6 -146°; C5-C6-C7-Cl8 -119°; C2-C3-C9-C10 -115°	0.00
2	C1-C2-C3-S4 -115°; C2-C3-S4-C5 60°; C3-S4-C5-C6 -175°; C5-C6-C7-Cl8 -115°; C2-C3-C9-C10 -120°	0.19
3	C1-C2-C3-S4 -109°; C2-C3-S4-C5 -174°; C3-S4-C5-C6 176°; C5-C6-C7-Cl8 -112°; C2-C3-C9-C10 66°	0.54
4	C1-C2-C3-S4 -120°; C2-C3-S4-C5 -73°; C3-S4-C5-C6 142°; C5-C6-C7-Cl8 117°; C2-C3-C9-C10 6°	0.59
5	C1-C2-C3-S4 7°; C2-C3-S4-C5 65°; C3-S4-C5-C6 -173°; C5-C6-C7-Cl8 113°; C2-C3-C9-C10 -138°	0.68

C=C[C@H](S/C=C\CCl)c1ccc(C)cc1

conformer	shape	relative energy (kcal/mol)
1	C1-C2-C3-S4 -114°; C2-C3-S4-C5 61°; C3-S4-C5-C6 149°; C5-C6-C7-Cl8 -130°; C2-C3-C9-C10 -117°	0.00
2	C1-C2-C3-S4 -113°; C2-C3-S4-C5 61°; C3-S4-C5-C6 151°; C5-C6-C7-Cl8 -128°; C2-C3-C9-C10 63°	0.03
3	C1-C2-C3-S4 -108°; C2-C3-S4-C5 -175°; C3-S4-C5-C6 -147°; C5-C6-C7-Cl8 127°; C2-C3-C9-C10 -118°	0.44
4	C1-C2-C3-S4 -115°; C2-C3-S4-C5 60°; C3-S4-C5-C6 -158°; C5-C6-C7-Cl8 130°; C2-C3-C9-C10 -120°	0.47
5	C1-C2-C3-S4 -109°; C2-C3-S4-C5 -170°; C3-S4-C5-C6 148°; C5-C6-C7-Cl8 -124°; C2-C3-C9-C10 -107°	0.67

C=C[C@H](S/C=C/CCl)c1ccc(Cl)cc1

conformer	shape	relative energy (kcal/mol)
1	C1-C2-C3-S4 -113°; C2-C3-S4-C5 60°; C3-S4-C5-C6 146°; C5-C6-C7-Cl8 118°; C2-C3-C9-C10 -115°	0.00
2	C1-C2-C3-S4 -113°; C2-C3-S4-C5 61°; C3-S4-C5-C6 143°; C5-C6-C7-Cl8 117°; C2-C3-C9-C10 -123°	0.00
3	C1-C2-C3-S4 -111°; C2-C3-S4-C5 -173°; C3-S4-C5-C6 -140°; C5-C6-C7-Cl8 -117°; C2-C3-C9-C10 -118°	0.36
4	C1-C2-C3-S4 -111°; C2-C3-S4-C5 -174°; C3-S4-C5-C6 -147°; C5-C6-C7-Cl8 -121°; C2-C3-C9-C10 62°	0.37
5	C1-C2-C3-S4 -116°; C2-C3-S4-C5 59°; C3-S4-C5-C6 -178°; C5-C6-C7-Cl8 -113°; C2-C3-C9-C10 -119°	0.56

C=C[C@H](S/C=C/CCl)c1ccc(N)cc1

conformer	shape	relative energy (kcal/mol)
1	C1-C2-C3-S4 -111°; C2-C3-S4-C5 -172°; C3-S4-C5-C6 -146°; C5-C6-C7-Cl8 -119°; C2-C3-C9-C10 -116°	0.00
2	C1-C2-C3-S4 127°; C2-C3-S4-C5 175°; C3-S4-C5-C6 -152°; C5-C6-C7-Cl8 113°; C2-C3-C9-C10 70°	0.05
3	C1-C2-C3-S4 -116°; C2-C3-S4-C5 58°; C3-S4-C5-C6 -179°; C5-C6-C7-Cl8 -113°; C2-C3-C9-C10 -119°	0.17
4	C1-C2-C3-S4 -109°; C2-C3-S4-C5 -170°; C3-S4-C5-C6 -148°; C5-C6-C7-Cl8 113°; C2-C3-C9-C10 -120°	0.21
5	C1-C2-C3-S4 1°; C2-C3-S4-C5 -73°; C3-S4-C5-C6 -173°; C5-C6-C7-Cl8 -116°; C2-C3-C9-C10 26°	0.88

C=C[C@H](S/C=C\CCl)c1ccc(N)cc1

conformer	shape	relative energy (kcal/mol)
1	C1-C2-C3-S4 -113°; C2-C3-S4-C5 61°; C3-S4-C5-C6 150°; C5-C6-C7-Cl8 -131°; C2-C3-C9-C10 -117°	0.00
2	C1-C2-C3-S4 -113°; C2-C3-S4-C5 61°; C3-S4-C5-C6 150°; C5-C6-C7-Cl8 -130°; C2-C3-C9-C10 -121°	0.05
3	C1-C2-C3-S4 -109°; C2-C3-S4-C5 -173°; C3-S4-C5-C6 -149°; C5-C6-C7-Cl8 130°; C2-C3-C9-C10 -117°	0.45
4	C1-C2-C3-S4 -116°; C2-C3-S4-C5 58°; C3-S4-C5-C6 -159°; C5-C6-C7-Cl8 126°; C2-C3-C9-C10 56°	0.49
5	C1-C2-C3-S4 125°; C2-C3-S4-C5 -48°; C3-S4-C5-C6 -137°; C5-C6-C7-Cl8 123°; C2-C3-C9-C10 -99°	0.82

C=C[C@H](S/C=C\CF)C(=C)C

conformer	shape	relative energy (kcal/mol)
1	C1-C2-C3-S4 -114°; C2-C3-S4-C5 -175°; C3-S4-C5-C6 152°; C5-C6-C7-F8 -136°; C2-C3-C9-C10 -125°	0.00
2	C1-C2-C3-S4 -118°; C2-C3-S4-C5 -72°; C3-S4-C5-C6 149°; C5-C6-C7-F8 -141°; C2-C3-C9-C10 4°	0.04
3	C1-C2-C3-S4 -117°; C2-C3-S4-C5 69°; C3-S4-C5-C6 152°; C5-C6-C7-F8 -140°; C2-C3-C9-C10 15°	0.16
4	C1-C2-C3-S4 -118°; C2-C3-S4-C5 -78°; C3-S4-C5-C6 -160°; C5-C6-C7-F8 139°; C2-C3-C9-C10 0°	0.56